A relaxed molecule, computed positions (Å). Atoms in no particular order

Positions:
C1 1.463 -0.715 2.353
O2 -0.780 -0.018 -0.468
H3 4.291 0.579 2.285
H4 -1.248 -2.323 -1.412
H5 2.134 2.200 0.462
C6 1.519 1.325 0.692
H7 1.612 0.629 -0.143
H8 1.163 -1.270 1.464
H9 -2.235 1.819 -1.799
H10 3.207 -2.140 2.630
H11 3.026 -0.890 3.874
H12 -1.975 1.420 0.442
C13 -3.246 0.483 -3.150
C14 -1.671 -0.232 -1.486
H15 -0.142 2.570 1.496
C16 3.443 0.002 1.922
C17 -2.376 0.793 -2.107
H18 -4.075 -1.059 -4.391
H19 1.979 1.347 2.799
C20 -2.677 -1.841 -2.957
C21 -0.948 1.115 0.289
C22 -3.402 -0.828 -3.579
H23 -2.787 -2.866 -3.285
C24 2.044 0.659 1.952
H25 -3.795 1.279 -3.632
C26 2.879 -1.121 2.820
C27 -1.814 -1.550 -1.911
H28 3.665 -0.370 0.921
C29 0.090 1.738 0.843
H30 0.653 -0.739 3.078

SMILES: C(=C/Oc1ccccc1)/CC1CCC1